**Computed proton affinities (isolated molecules, 298.15 K, from a machine-learned potential, ±0.5 kcal/mol)**

CC(CC=O)C1CCC1

ion formed          atom  proton affinity (kcal/mol)
CC(CC=[OH+])C1CCC1  O     192.4

CC(CC=O)C1CO1

ion formed         atom  proton affinity (kcal/mol)
CC(CC=O)C1C[OH+]1  O     208.5

CC(CC=O)CC(=O)O

ion formed           atom  proton affinity (kcal/mol)
CC(CC=O)CC(O)=[OH+]  O     208.1

CC(CC=O)CC1CC1

ion formed          atom  proton affinity (kcal/mol)
CC(CC=[OH+])CC1CC1  O     195.9

CC(CC=O)CC=O

ion formed        atom  proton affinity (kcal/mol)
CC(CC=O)CC=[OH+]  O     207.0

CC(CC=O)CCO

ion formed       atom  proton affinity (kcal/mol)
CC(CC=[OH+])CCO  O     208.3